Enthalpies of isomers, computed (isolated molecules, 298.15 K)

C3H5NOS (±1.2 kJ/mol):

isomer: enthalpy above the lowest of these (kJ/mol)
- SC1=NCCO1: 19
- N#CC[C@H](O)S: 0

C7H14NO3P (±2 kJ/mol):

- CP(C)COC(=N)CCC(=O)O: 176
- CC(=O)NCC(=O)[C@H](O)P(C)C: 170
- COC(=O)CNC(=O)CP(C)C: 139
- CP(C)CN(C=O)CCC(=O)O: 138
- CP(C)CC(=O)C[C@H](O)C(N)=O: 135
- CC(=O)NCC(=O)CP(C)(C)=O: 0

C10H15N3O3 (±1.1 kJ/mol):

- C/C(=N\O)c1ncn(C(=O)O)c1C(C)(C)C: 1
- C/C(=N/O)c1ncn(C(=O)O)c1C(C)(C)C: 0

C9H19NO2 (±2 kJ/mol):

- CCC[C@H](C)OC(=O)CN(C)C: 67
- COCCNC(=O)CC(C)(C)C: 44
- COCCC(=O)NCC(C)(C)C: 38
- C[C@H](CN)OC(=O)CC(C)(C)C: 0

C10H17N (±2 kJ/mol):

- CN(C)[C@H]1[C@H]2[C@@H](C3CCC3)[C@H]21: 269
- CN(C)[C@H]1CCC=C1C1CC1: 104
- C=CC[C@H]1CCC=C1N(C)C: 63
- CC[C@@H]1C=C[C@H](N(C)C)C=C1: 59
- NC[C@H]1CCC=C[C@@H]1C1CC1: 55
- NCC1=CCC[C@H]1C1CCC1: 54
- C=C(C)[C@H]1CCC=C1N(C)C: 48
- N[C@H]1CCC=C[C@@H]1C1CCC1: 37
- C=CC[C@H]1C=CCC[C@@H]1CN: 32
- C=C(C)[C@H]1C=CCC[C@@H]1CN: 16
- CC(C)[C@@H]1C=C[C@H](CN)C=C1: 6
- CC(C)(C)[C@@H]1C=C[C@@H](N)C=C1: 0

C8H13N7Si (±3 kJ/mol):

- C[Si](C)(C)c1nnncc1Cc1nnn[nH]1: 194
- C[Si](C)(C)c1cncnc1Nc1nn[nH]n1: 0